Bond strengths (calculated, isolated molecules, 298.15 K, some bonds left out, ±0.02 eV)

**CS(=O)(=O)c1ccc(Cc2ccccc2)[nH]1**

bond: radicals formed; bond dissociation enthalpy (eV)
C-S: methyl radical, [CH3] + O=[S](=O)c1ccc(Cc2ccccc2)[nH]1; 3.117
C-S: C[S](=O)=O + [c]1ccc(Cc2ccccc2)[nH]1; 3.966
C-C: CS(=O)(=O)c1cc[c][nH]1 + benzyl radical, [CH2]c1ccccc1; 4.327
C-C: [CH2]c1ccc(S(C)(=O)=O)[nH]1 + phenyl radical, [c]1ccccc1; 3.882
C-H: [CH2]S(=O)(=O)c1ccc(Cc2ccccc2)[nH]1 + hydrogen atom, [H]; 4.479
C-H: CS(=O)(=O)c1[c]cc(Cc2ccccc2)[nH]1 + hydrogen atom, [H]; 5.218
C-H: CS(=O)(=O)c1c[c]c(Cc2ccccc2)[nH]1 + hydrogen atom, [H]; 5.187
C-H: CS(=O)(=O)c1ccc([CH]c2ccccc2)[nH]1 + hydrogen atom, [H]; 3.514
C-H: CS(=O)(=O)c1ccc(Cc2[c]cccc2)[nH]1 + hydrogen atom, [H]; 4.894
C-H: CS(=O)(=O)c1ccc(Cc2c[c]ccc2)[nH]1 + hydrogen atom, [H]; 4.886
C-H: CS(=O)(=O)c1ccc(Cc2cc[c]cc2)[nH]1 + hydrogen atom, [H]; 4.904
N-H: CS(=O)(=O)C1=CC=C(Cc2ccccc2)[N]1 + hydrogen atom, [H]; 4.143

**NC(=O)C1CCCC(C(N)=O)O1**

C-N: amino radical, [NH2] + NC(=O)C1CCCC([C]=O)O1; 4.370
C-C: N[C]=O + NC(=O)C1CCC[CH]O1; 3.692
N-H: [NH]C(=O)C1CCCC(C(N)=O)O1 + hydrogen atom, [H]; 4.961
C-H: NC(=O)C1[CH]CCC(C(N)=O)O1 + hydrogen atom, [H]; 4.391
C-H: NC(=O)C1C[CH]CC(C(N)=O)O1 + hydrogen atom, [H]; 4.313

**COC1CCCC(N)N1**

C-O: methyl radical, [CH3] + NC1CCCC([O])N1; 3.655
C-O: methoxy radical, C[O] + NC1CCC[CH]N1; 3.669
C-N: COC1CCC[CH]N1 + amino radical, [NH2]; 3.716
C-H: [CH2]OC1CCCC(N)N1 + hydrogen atom, [H]; 4.146
C-H: CO[C]1CCCC(N)N1 + hydrogen atom, [H]; 4.100
C-H: COC1[CH]CCC(N)N1 + hydrogen atom, [H]; 4.404
C-H: COC1C[CH]CC(N)N1 + hydrogen atom, [H]; 4.307
C-H: COC1CC[CH]C(N)N1 + hydrogen atom, [H]; 4.372
C-H: COC1CCC[C](N)N1 + hydrogen atom, [H]; 3.984
N-H: COC1CCCC([NH])N1 + hydrogen atom, [H]; 4.401
N-H: COC1CCCC(N)[N]1 + hydrogen atom, [H]; 4.165

**Clc1ccc(C2=CCC2)cc1**

C-Cl: chlorine atom, [Cl] + [c]1ccc(C2=CCC2)cc1; 4.215
C-C: Clc1cc[c]cc1 + [C]1=CCC1; 5.250
C-H: Clc1[c]cc(C2=CCC2)cc1 + hydrogen atom, [H]; 4.956
C-H: Clc1c[c]c(C2=CCC2)cc1 + hydrogen atom, [H]; 4.906
C-H: Clc1ccc(C2=[C]CC2)cc1 + hydrogen atom, [H]; 4.841
C-H: Clc1ccc(C2=C[CH]C2)cc1 + hydrogen atom, [H]; 3.730
C-H: Clc1ccc(C2=CC[CH]2)cc1 + hydrogen atom, [H]; 3.995

**CCC(O)C(=O)OCCO**

C-C: methyl radical, [CH3] + [CH2]C(O)C(=O)OCCO; 3.958
C-C: ethyl radical, [CH2]C + O=C([CH]O)OCCO; 3.269
C-O: CC[CH]C(=O)OCCO + hydroxyl radical, [OH]; 3.932
C-C: CC[CH]O + O=[C]OCCO; 3.951
C-O: CCC(O)[C]=O + [O]CCO; 4.389
C-O: CCC(O)C([O])=O + [CH2]CO; 4.019
C-C: [CH2]OC(=O)C(O)CC + [CH2]O; 3.797
C-O: [CH2]COC(=O)C(O)CC + hydroxyl radical, [OH]; 4.139
C-H: [CH2]CC(O)C(=O)OCCO + hydrogen atom, [H]; 4.402
C-H: C[CH]C(O)C(=O)OCCO + hydrogen atom, [H]; 4.343
C-H: CC[C](O)C(=O)OCCO + hydrogen atom, [H]; 3.638
O-H: CCC([O])C(=O)OCCO + hydrogen atom, [H]; 4.774
C-H: CCC(O)C(=O)O[CH]CO + hydrogen atom, [H]; 4.330
C-H: CCC(O)C(=O)OC[CH]O + hydrogen atom, [H]; 3.953
O-H: CCC(O)C(=O)OCC[O] + hydrogen atom, [H]; 4.632

**CSc1ccc2c(C(N)=O)c[nH]c2c1**

C-S: methyl radical, [CH3] + NC(=O)c1c[nH]c2cc([S])ccc12; 2.813
C-S: C[S] + NC(=O)c1c[nH]c2c[c]ccc12; 3.737
C-C: CSc1ccc2[c]c[nH]c2c1 + N[C]=O; 4.730
C-N: CSc1ccc2c([C]=O)c[nH]c2c1 + amino radical, [NH2]; 4.176
C-H: [CH2]Sc1ccc2c(C(N)=O)c[nH]c2c1 + hydrogen atom, [H]; 4.051
C-H: CSc1[c]cc2c(C(N)=O)c[nH]c2c1 + hydrogen atom, [H]; 4.875
C-H: CSc1c[c]c2c(C(N)=O)c[nH]c2c1 + hydrogen atom, [H]; 4.814
N-H: CSc1ccc2c(C([NH])=O)c[nH]c2c1 + hydrogen atom, [H]; 4.713
C-H: CSc1ccc2c(C(N)=O)[c][nH]c2c1 + hydrogen atom, [H]; 5.143
N-H: CSc1ccc2c(c1)[N]C=C2C(N)=O + hydrogen atom, [H]; 3.889
C-H: CSc1[c]c2[nH]cc(C(N)=O)c2cc1 + hydrogen atom, [H]; 4.894

**COC(=O)CPCO**

C-O: methyl radical, [CH3] + [O]C(=O)CPCO; 3.842
C-O: methoxy radical, C[O] + O=[C]CPCO; 4.401
C-C: CO[C]=O + [CH2]PCO; 3.939
C-P: [CH2]C(=O)OC + OC[PH]; 3.126
C-P: COC(=O)C[PH] + [CH2]O; 3.043
C-O: [CH2]PCC(=O)OC + hydroxyl radical, [OH]; 3.884
C-H: [CH2]OC(=O)CPCO + hydrogen atom, [H]; 4.335
C-H: COC(=O)[CH]PCO + hydrogen atom, [H]; 3.929
P-H: COC(=O)C[P]CO + hydrogen atom, [H]; 3.565
C-H: COC(=O)CP[CH]O + hydrogen atom, [H]; 3.813
O-H: COC(=O)CPC[O] + hydrogen atom, [H]; 4.348

**NC(=O)C1CC(=O)N(C(F)(F)F)C1**

C-N: amino radical, [NH2] + O=[C]C1CC(=O)N(C(F)(F)F)C1; 4.356
C-C: N[C]=O + O=C1C[CH]CN1C(F)(F)F; 3.674
C-N: NC(=O)C1C[N]C(=O)C1 + F[C](F)F; 4.360
C-F: NC(=O)C1CC(=O)N([C](F)F)C1 + fluorine atom, [F]; 5.429
N-H: [NH]C(=O)C1CC(=O)N(C(F)(F)F)C1 + hydrogen atom, [H]; 4.904
C-H: NC(=O)[C]1CC(=O)N(C(F)(F)F)C1 + hydrogen atom, [H]; 3.988
C-H: NC(=O)C1[CH]C(=O)N(C(F)(F)F)C1 + hydrogen atom, [H]; 4.143
C-H: NC(=O)C1[CH]N(C(F)(F)F)C(=O)C1 + hydrogen atom, [H]; 4.151